Calculated conformers (gas phase, atoms numbered as in the SMILES, hydrogens last, from a machine-learned potential, ±0.4 kJ/mol)

**CN(C)[C@@H]1[C@@H]([C@@H](O)c2ncon2)CNC[C@@H]1C(C)(C)C**

conformer	shape	relative energy (kJ/mol)
1	C1-N2-C4-C5 -69°; C4-C5-C6-O7 -71°; C5-C6-O7-H30 92°; C5-C6-C8-N9 -95°; C15-C16-C17-C18 61°; hydrogen bond O7-H···N9 2.22 Å	0.0
2	C1-N2-C4-C5 60°; C4-C5-C6-O7 -71°; C5-C6-O7-H30 150°; C5-C6-C8-N9 68°; C15-C16-C17-C18 61°	1.4
3	C1-N2-C4-C5 40°; C4-C5-C6-O7 60°; C5-C6-O7-H30 149°; C5-C6-C8-N9 53°; C15-C16-C17-C18 -176°; hydrogen bond O7-H···N12 2.22 Å	11.9
4	C1-N2-C4-C5 35°; C4-C5-C6-O7 57°; C5-C6-O7-H30 119°; C5-C6-C8-N9 58°; C15-C16-C17-C18 159°; N2 on C4 equatorial; C6 on C5 equatorial; C17 on C16 axial; hydrogen bond O7-H···N12 2.14 Å	12.6
5	C1-N2-C4-C5 -167°; C4-C5-C6-O7 48°; C5-C6-O7-H30 -73°; C5-C6-C8-N9 60°; C15-C16-C17-C18 33°; N2 on C4 equatorial; C6 on C5 equatorial; C17 on C16 axial	16.3

**CN(C)[C@@H]1[C@@H]([C@@H](O)c2ncon2)CNC[C@H]1C(C)(C)C**

conformer	shape	relative energy (kJ/mol)
1	C1-N2-C4-C5 50°; C4-C5-C6-O7 58°; C5-C6-O7-H30 144°; C5-C6-C8-N9 55°; C15-C16-C17-C18 -38°; N2 on C4 equatorial; C6 on C5 equatorial; C17 on C16 equatorial; hydrogen bond O7-H···N12 2.19 Å	0.0
2	C1-N2-C4-C5 -156°; C4-C5-C6-O7 -59°; C5-C6-O7-H30 29°; C5-C6-C8-N9 -73°; C15-C16-C17-C18 73°; hydrogen bond O7-H···N2 1.83 Å	0.3
3	C1-N2-C4-C5 -157°; C4-C5-C6-O7 -63°; C5-C6-O7-H30 32°; C5-C6-C8-N9 87°; C15-C16-C17-C18 -48°; hydrogen bond O7-H···N2 1.85 Å	3.5

**CC(=O)Nc1ccc2nc(F)[nH]c2c1**

conformer	shape	relative energy (kJ/mol)
1	C1-C2-N4-C5 -176°; C2-N4-C5-C6 176°	0.0
2	C1-C2-N4-C5 176°; C2-N4-C5-C6 4°	9.2
3	C1-C2-N4-C5 3°; C2-N4-C5-C6 122°	14.7
4	C1-C2-N4-C5 0°; C2-N4-C5-C6 -3°	23.7

**CCCC(=O)/C=C/c1ccc(Cl)cc1**

conformer	shape	relative energy (kJ/mol)
1	C1-C2-C3-C4 -179°; C2-C3-C4-O5 -1°; C3-C4-C6-C7 -180°; C6-C7-C8-C9 177°	0.0
2	C1-C2-C3-C4 72°; C2-C3-C4-O5 7°; C3-C4-C6-C7 179°; C6-C7-C8-C9 173°	0.2
3	C1-C2-C3-C4 180°; C2-C3-C4-O5 2°; C3-C4-C6-C7 0°; C6-C7-C8-C9 4°	0.2
4	C1-C2-C3-C4 71°; C2-C3-C4-O5 12°; C3-C4-C6-C7 0°; C6-C7-C8-C9 5°	0.6
5	C1-C2-C3-C4 -64°; C2-C3-C4-O5 108°; C3-C4-C6-C7 178°; C6-C7-C8-C9 4°	2.8